Conformers (calculated, isolated molecules, atoms numbered as in the SMILES, hydrogens last, machine-learned potential, ±0.4 kJ/mol):

O=C(O)[C@]1(CCCN2CCCC[C@@H]2C(F)F)CCCN1

{"conformer": "1", "shape": "O1-C2-O3-H21 -176°; O1-C2-C4-C5 53°; C2-C4-C5-C6 65°; C4-C5-C6-C7 -169°; C5-C6-C7-N8 -179°; C7 on N8 equatorial; C14 on C13 equatorial; hydrogen bond O3-H···N20 1.86 Å", "energy_above_the_lowest_kj_per_mol": 0.00}
{"conformer": "2", "shape": "O1-C2-O3-H21 0°; O1-C2-C4-C5 -119°; C2-C4-C5-C6 61°; C4-C5-C6-C7 171°; C5-C6-C7-N8 -54°; C7 on N8 axial; C14 on C13 equatorial; hydrogen bond N20-H···O1 2.24 Å", "energy_above_the_lowest_kj_per_mol": 6.58}
{"conformer": "3", "shape": "O1-C2-O3-H21 178°; O1-C2-C4-C5 68°; C2-C4-C5-C6 -166°; C4-C5-C6-C7 -53°; C5-C6-C7-N8 -55°; hydrogen bond O3-H···N20 1.81 Å; hydrogen bond N20-H···N8 2.22 Å", "energy_above_the_lowest_kj_per_mol": 9.27}
{"conformer": "4", "shape": "O1-C2-O3-H21 1°; O1-C2-C4-C5 -93°; C2-C4-C5-C6 -63°; C4-C5-C6-C7 -173°; C5-C6-C7-N8 62°; C7 on N8 equatorial; C14 on C13 equatorial", "energy_above_the_lowest_kj_per_mol": 9.81}
{"conformer": "5", "shape": "O1-C2-O3-H21 0°; O1-C2-C4-C5 64°; C2-C4-C5-C6 63°; C4-C5-C6-C7 177°; C5-C6-C7-N8 -179°; C7 on N8 equatorial; C14 on C13 axial", "energy_above_the_lowest_kj_per_mol": 11.11}

O=C(O)[C@]1(CCO)CCC[C@H](Cl)C[C@H](C#Cc2nc[nH]n2)S1

{"conformer": "1", "shape": "O1-C2-O3-H23 -12°; O1-C2-C4-C5 -52°; C2-C4-C5-C6 65°; C4-C5-C6-O7 -82°; C5-C6-O7-H28 63°; hydrogen bond O3-H···N21 1.96 Å; hydrogen bond O7-H···O1 1.86 Å", "energy_above_the_lowest_kj_per_mol": 0.00}
{"conformer": "2", "shape": "O1-C2-O3-H23 14°; O1-C2-C4-C5 147°; C2-C4-C5-C6 -66°; C4-C5-C6-O7 172°; C5-C6-O7-H28 177°; hydrogen bond O3-H···N18 1.91 Å", "energy_above_the_lowest_kj_per_mol": 1.83}
{"conformer": "3", "shape": "O1-C2-O3-H23 11°; O1-C2-C4-C5 136°; C2-C4-C5-C6 -73°; C4-C5-C6-O7 59°; C5-C6-O7-H28 -76°; hydrogen bond O3-H···N18 1.94 Å", "energy_above_the_lowest_kj_per_mol": 4.64}
{"conformer": "4", "shape": "O1-C2-O3-H23 -16°; O1-C2-C4-C5 -16°; C2-C4-C5-C6 71°; C4-C5-C6-O7 -173°; C5-C6-O7-H28 73°; hydrogen bond O3-H···N18 1.95 Å", "energy_above_the_lowest_kj_per_mol": 13.79}
{"conformer": "5", "shape": "O1-C2-O3-H23 12°; O1-C2-C4-C5 147°; C2-C4-C5-C6 179°; C4-C5-C6-O7 87°; C5-C6-O7-H28 177°; hydrogen bond O3-H···N21 2.00 Å", "energy_above_the_lowest_kj_per_mol": 14.06}

O=C(O)[C@]1(CCO)CCC[C@H](Cl)C[C@@H](C#Cc2nc[nH]n2)S1

{"conformer": "1", "shape": "O1-C2-O3-H23 1°; O1-C2-C4-C5 -92°; C2-C4-C5-C6 179°; C4-C5-C6-O7 72°; C5-C6-O7-H28 -166°; hydrogen bond O7-H···N18 1.97 Å", "energy_above_the_lowest_kj_per_mol": 0.00}
{"conformer": "2", "shape": "O1-C2-O3-H23 -4°; O1-C2-C4-C5 -8°; C2-C4-C5-C6 57°; C4-C5-C6-O7 -99°; C5-C6-O7-H28 61°; hydrogen bond O7-H···O1 1.92 Å", "energy_above_the_lowest_kj_per_mol": 4.03}
{"conformer": "3", "shape": "O1-C2-O3-H23 -2°; O1-C2-C4-C5 7°; C2-C4-C5-C6 64°; C4-C5-C6-O7 87°; C5-C6-O7-H28 -79°", "energy_above_the_lowest_kj_per_mol": 9.98}
{"conformer": "4", "shape": "O1-C2-O3-H23 2°; O1-C2-C4-C5 -53°; C2-C4-C5-C6 -78°; C4-C5-C6-O7 55°; C5-C6-O7-H28 -178°", "energy_above_the_lowest_kj_per_mol": 11.77}
{"conformer": "5", "shape": "O1-C2-O3-H23 2°; O1-C2-C4-C5 163°; C2-C4-C5-C6 -178°; C4-C5-C6-O7 75°; C5-C6-O7-H28 74°", "energy_above_the_lowest_kj_per_mol": 14.24}

O=C(O)[C@]1(CO)CCCCCN1

{"conformer": "1", "shape": "O1-C2-O3-H13 -175°; O1-C2-C4-C5 41°; C2-C4-C5-O6 59°; C4-C5-O6-H16 -79°; hydrogen bond O3-H···N12 1.85 Å", "energy_above_the_lowest_kj_per_mol": 0.00}
{"conformer": "2", "shape": "O1-C2-O3-H13 2°; O1-C2-C4-C5 -130°; C2-C4-C5-O6 60°; C4-C5-O6-H16 44°; hydrogen bond O6-H···N12 2.20 Å; hydrogen bond N12-H···O1 2.12 Å", "energy_above_the_lowest_kj_per_mol": 5.07}
{"conformer": "3", "shape": "O1-C2-O3-H13 0°; O1-C2-C4-C5 -110°; C2-C4-C5-O6 172°; C4-C5-O6-H16 -43°; hydrogen bond O6-H···N12 2.19 Å", "energy_above_the_lowest_kj_per_mol": 14.45}
{"conformer": "4", "shape": "O1-C2-O3-H13 -2°; O1-C2-C4-C5 58°; C2-C4-C5-O6 64°; C4-C5-O6-H16 43°; hydrogen bond O6-H···N12 2.19 Å", "energy_above_the_lowest_kj_per_mol": 14.54}
{"conformer": "5", "shape": "O1-C2-O3-H13 0°; O1-C2-C4-C5 -137°; C2-C4-C5-O6 -76°; C4-C5-O6-H16 64°; hydrogen bond N12-H···O1 2.16 Å", "energy_above_the_lowest_kj_per_mol": 17.82}